# Conformers, calculated (gas phase, atoms numbered as in the SMILES, hydrogens last, machine-learned potential, ±0.4 kJ/mol)

## O=C(C[C@@H]1CO1)C[C@@H](O)OC(F)(F)F

{"conformer": "1", "shape": "O1-C2-C3-C4 -105°; C2-C3-C4-C5 17°; O1-C2-C7-C8 25°; C2-C7-C8-O9 -58°; C7-C8-O9-H23 49°; hydrogen bond O9-H···O1 1.94 Å", "energy_above_the_lowest_kj_per_mol": 0.00}
{"conformer": "2", "shape": "O1-C2-C3-C4 112°; C2-C3-C4-C5 143°; O1-C2-C7-C8 32°; C2-C7-C8-O9 -59°; C7-C8-O9-H23 46°; hydrogen bond O9-H···O1 1.93 Å", "energy_above_the_lowest_kj_per_mol": 1.13}
{"conformer": "3", "shape": "O1-C2-C3-C4 2°; C2-C3-C4-C5 -96°; O1-C2-C7-C8 49°; C2-C7-C8-O9 -62°; C7-C8-O9-H23 42°; hydrogen bond O9-H···O1 1.95 Å", "energy_above_the_lowest_kj_per_mol": 1.35}
{"conformer": "4", "shape": "O1-C2-C3-C4 114°; C2-C3-C4-C5 142°; O1-C2-C7-C8 35°; C2-C7-C8-O9 -60°; C7-C8-O9-H23 46°; hydrogen bond O9-H···O1 1.93 Å", "energy_above_the_lowest_kj_per_mol": 6.44}
{"conformer": "5", "shape": "O1-C2-C3-C4 -1°; C2-C3-C4-C5 -95°; O1-C2-C7-C8 67°; C2-C7-C8-O9 62°; C7-C8-O9-H23 -172°", "energy_above_the_lowest_kj_per_mol": 7.84}

## O=C(C[C@@H]1CO1)C[C@H](O)OC(F)(F)F

{"conformer": "1", "shape": "O1-C2-C3-C4 119°; C2-C3-C4-C5 151°; O1-C2-C7-C8 -47°; C2-C7-C8-O9 62°; C7-C8-O9-H23 -42°; hydrogen bond O9-H···O1 1.94 Å", "energy_above_the_lowest_kj_per_mol": 0.00}
{"conformer": "2", "shape": "O1-C2-C3-C4 -7°; C2-C3-C4-C5 -95°; O1-C2-C7-C8 -43°; C2-C7-C8-O9 60°; C7-C8-O9-H23 -43°; hydrogen bond O9-H···O1 1.93 Å", "energy_above_the_lowest_kj_per_mol": 3.06}
{"conformer": "3", "shape": "O1-C2-C3-C4 -141°; C2-C3-C4-C5 126°; O1-C2-C7-C8 -28°; C2-C7-C8-O9 57°; C7-C8-O9-H23 -47°; hydrogen bond O9-H···O1 1.91 Å", "energy_above_the_lowest_kj_per_mol": 5.48}
{"conformer": "4", "shape": "O1-C2-C3-C4 -2°; C2-C3-C4-C5 -93°; O1-C2-C7-C8 60°; C2-C7-C8-O9 -178°; C7-C8-O9-H23 173°", "energy_above_the_lowest_kj_per_mol": 8.78}

## c1nc(SCC2CCCCC2)cc2c1CC2

{"conformer": "1", "shape": "N2-C3-S4-C5 6°; C3-S4-C5-C6 77°; S4-C5-C6-C7 67°; C5 on C6 equatorial", "energy_above_the_lowest_kj_per_mol": 0.00}
{"conformer": "2", "shape": "N2-C3-S4-C5 12°; C3-S4-C5-C6 95°; S4-C5-C6-C7 -62°; C5 on C6 equatorial", "energy_above_the_lowest_kj_per_mol": 4.10}
{"conformer": "3", "shape": "N2-C3-S4-C5 3°; C3-S4-C5-C6 176°; S4-C5-C6-C7 -170°; C5 on C6 equatorial", "energy_above_the_lowest_kj_per_mol": 5.49}
{"conformer": "4", "shape": "N2-C3-S4-C5 -6°; C3-S4-C5-C6 -77°; S4-C5-C6-C7 169°; C5 on C6 axial", "energy_above_the_lowest_kj_per_mol": 6.87}
{"conformer": "5", "shape": "N2-C3-S4-C5 1°; C3-S4-C5-C6 179°; S4-C5-C6-C7 -64°; C5 on C6 equatorial", "energy_above_the_lowest_kj_per_mol": 7.86}

## CC(=O)N[C@@H](C=O)CCC(=O)O

{"conformer": "1", "shape": "C1-C2-N4-C5 -170°; C2-N4-C5-C6 140°; N4-C5-C6-O7 5°; N4-C5-C8-C9 62°; C5-C8-C9-C10 178°", "energy_above_the_lowest_kj_per_mol": 0.00}
{"conformer": "2", "shape": "C1-C2-N4-C5 178°; C2-N4-C5-C6 129°; N4-C5-C6-O7 148°; N4-C5-C8-C9 -44°; C5-C8-C9-C10 -51°; hydrogen bond N4-H···O11 2.19 Å", "energy_above_the_lowest_kj_per_mol": 0.54}
{"conformer": "3", "shape": "C1-C2-N4-C5 -168°; C2-N4-C5-C6 142°; N4-C5-C6-O7 5°; N4-C5-C8-C9 60°; C5-C8-C9-C10 67°", "energy_above_the_lowest_kj_per_mol": 3.71}
{"conformer": "4", "shape": "C1-C2-N4-C5 -171°; C2-N4-C5-C6 140°; N4-C5-C6-O7 6°; N4-C5-C8-C9 64°; C5-C8-C9-C10 -179°", "energy_above_the_lowest_kj_per_mol": 5.20}
{"conformer": "5", "shape": "C1-C2-N4-C5 -173°; C2-N4-C5-C6 158°; N4-C5-C6-O7 8°; N4-C5-C8-C9 179°; C5-C8-C9-C10 -53°", "energy_above_the_lowest_kj_per_mol": 6.34}

## CC(=O)c1ccc(C(C)(C)C)nc1

{"conformer": "1", "shape": "C1-C2-C4-C5 0°; C6-C7-C8-C9 121°", "energy_above_the_lowest_kj_per_mol": 0.00}
{"conformer": "2", "shape": "C1-C2-C4-C5 2°; C6-C7-C8-C9 -174°", "energy_above_the_lowest_kj_per_mol": 4.28}

## FC(F)c1ccc2c(c1)CCNC2

{"conformer": "1", "shape": "F1-C2-C4-C5 -150°", "energy_above_the_lowest_kj_per_mol": 0.00}
{"conformer": "2", "shape": "F1-C2-C4-C5 151°", "energy_above_the_lowest_kj_per_mol": 0.62}